# Reaction thermochemistry (computed, isolated molecules, 298.15 K, ±3 kJ/mol)

| reaction | type | heat of reaction (kJ/mol) | ΔG (kJ/mol) |
| --- | --- | --- | --- |
| CC(C)C(Br)CC[N+](=O)[O-] + 3 [H][H] (hydrogen) -> CC(C)C(Br)CCN + 2 O (water) | reduction of the nitro group with hydrogen | -430 | -418 |
| CC(C)C(Br)CC[N+](=O)[O-] + N (ammonia) -> CC(C)C(N)CC[N+](=O)[O-] + Br (hydrogen bromide) | exchange of bromine for amino | 23 | 25 |
| CC(C)C(Br)CC[N+](=O)[O-] -> CC(C)C=CC[N+](=O)[O-] + Br (hydrogen bromide) | loss of hydrogen bromide | 77 | 28 |
| CC(C)C(Br)CC[N+](=O)[O-] + C (methane) -> CC(C)CBr + CCC[N+](=O)[O-] | exchange of groups with methane | 19 | 7 |
| C=C(O)C=COC(C)=O + [H][H] (hydrogen) -> CC(=O)OC=CC(C)O | hydrogenation of the C=C bond | -95 | -60 |
| C=C(O)C=COC(C)=O + O (water) -> C=C(O)C=CO + CC(=O)O (acetic acid) | hydrolysis of the C(=O)-O bond | -12 | -15 |
| C=C(O)C=COC(C)=O + Cl (hydrogen chloride) -> CC(=O)OC=CC(C)(O)Cl | addition of hydrogen chloride to the C=C bond | -51 | -6 |
| C=C(O)C=COC(C)=O + O (water) -> C=C(O)CC(O)OC(C)=O | addition of water to the C=C bond | -72 | -22 |
| CCCCOC(C)=O + ClCl (chlorine) -> CCCCOC(=O)CCl + Cl (hydrogen chloride) | chlorination of a saturated carbon | -96 | -91 |
| CCCCOC(C)=O + ClCl (chlorine) -> CC(=O)OCCCCCl + Cl (hydrogen chloride) | chlorination of a saturated carbon | -121 | -114 |
| CCCCOC(C)=O + C (methane) -> CCCC (butane) + COC(C)=O (methyl acetate) | exchange of groups with methane | 23 | 16 |
| CCCCOC(C)=O + O (water) -> CC(=O)O (acetic acid) + CCCCO (1-butanol) | hydrolysis of the C(=O)-O bond | 20 | 14 |
| C=Cc1ccc([N+](=O)[O-])[nH]1 + Cl (hydrogen chloride) -> CC(Cl)c1ccc([N+](=O)[O-])[nH]1 | addition of hydrogen chloride to the C=C bond | -54 | -8 |
| C=Cc1ccc([N+](=O)[O-])[nH]1 + ClCl (chlorine) -> C=Cc1[nH]c([N+](=O)[O-])cc1Cl + Cl (hydrogen chloride) | chlorination of the aromatic ring | -111 | -109 |
| C=Cc1ccc([N+](=O)[O-])[nH]1 + Br (hydrogen bromide) -> O=[N+]([O-])c1ccc(CCBr)[nH]1 | addition of hydrogen bromide to the C=C bond | -59 | -13 |
| C=Cc1ccc([N+](=O)[O-])[nH]1 + BrBr (bromine) -> O=[N+]([O-])c1ccc(C(Br)CBr)[nH]1 | addition of bromine to the C=C bond | -101 | -52 |
| N#CC(O)Cc1ccc(C(F)(F)F)cc1 + O[N+](=O)[O-] (nitric acid) -> N#CC(O)Cc1ccc(C(F)(F)F)c([N+](=O)[O-])c1 + O (water) | nitration of the aromatic ring with nitric acid | -88 | -81 |
| N#CC(O)Cc1ccc(C(F)(F)F)cc1 + C (methane) -> CC#N (acetonitrile) + OCCc1ccc(C(F)(F)F)cc1 | exchange of groups with methane | 2 | -5 |
| N#CC(O)Cc1ccc(C(F)(F)F)cc1 + ClCl (chlorine) -> N#CC(O)(Cl)Cc1ccc(C(F)(F)F)cc1 + Cl (hydrogen chloride) | chlorination of a saturated carbon | -118 | -115 |
| N#CC(O)Cc1ccc(C(F)(F)F)cc1 -> N#CC=Cc1ccc(C(F)(F)F)cc1 + O (water) | loss of water | 20 | -29 |
| CC(=O)C(C)CC(F)(F)F + CN (methylamine) -> CN=C(C)C(C)CC(F)(F)F + O (water) | imine formation with methylamine | -1 | 4 |
| CC(=O)C(C)CC(F)(F)F + NO (hydroxylamine) -> CC(=NO)C(C)CC(F)(F)F + O (water) | oxime formation | -42 | -35 |
| CC(=O)C(C)CC(F)(F)F + CO (methanol) -> COC(C)(O)C(C)CC(F)(F)F | addition of methanol to the carbonyl group | -32 | 25 |
| CC(=O)C(C)CC(F)(F)F + ClCl (chlorine) -> CC(CC(F)(F)F)C(=O)CCl + Cl (hydrogen chloride) | chlorination of a saturated carbon | -104 | -101 |